Calculated forces (±0.009 eV/Å), one bond to hydrogen stretched or pressed. Atoms in the order of the SMILES, hydrogens last

molecule                    bond    relaxed length (Å)  length (Å)  force on H, away from its neighbour (eV/Å)  energy above the relaxed shape (eV)
CC[C@H]1C[C@H]1/C=C/C(F)F   C7–H21  1.08                0.95        6.63                                        0.38
[SiH3][C@H](Br)C[C@@H]1CO1  C4–H12  1.09                1.00        3.63                                        0.15